A relaxed molecule, calculated positions (bohr). Atoms in no particular order

atom  x (bohr)  y (bohr)  z (bohr)
C1    4.112     0.476     -3.794
H2    -1.250    -2.157    -3.970
C3    -4.697    0.018     0.540
H4    3.913     -1.287    4.421
C5    3.703     1.549     -1.364
S6    3.928     -3.223    -0.707
C7    4.278     -2.097    -3.719
H8    -3.407    -3.974    -2.109
H9    4.620     -3.382    -5.260
C10   -1.319    2.377     2.885
O11   -0.877    -1.738    4.604
H12   -4.982    3.757     2.009
H13   3.487     3.545     -1.001
C14   3.575     -0.230    0.506
C15   -4.118    1.969     2.546
H16   4.295     1.564     -5.508
O17   -2.702    -0.286    -0.995
C18   0.213     0.047     3.689
C19   -3.024    -2.139    -2.947
H20   -4.964    1.309     4.301
O21   -6.669    -1.077    0.313
O22   -0.288    4.400     2.645
H23   3.726     2.020     3.820
C24   3.033     0.165     3.263
H25   -4.586    -1.608    -4.170

SMILES: COC(=O)CC(=O)C(=O)Cc1cccs1